## Computed electron affinities of radicals (isolated molecules, 298.15 K, from a machine-learned potential, ±2 kJ/mol)

{"radical": "C#CCOC(=O)[CH]C(C)(C)C", "anion": "C#CCOC(=O)[CH-]C(C)(C)C", "electron_affinity_kj_per_mol": 182.6}
{"radical": "C#CCOC(=O)[CH]Br", "anion": "C#CCOC(=O)[CH-]Br", "electron_affinity_kj_per_mol": 212.5}
{"radical": "C#CCOC(=O)[CH]C(=O)OC", "anion": "C#CCOC(=O)[CH-]C(=O)OC", "electron_affinity_kj_per_mol": 277.3}
{"radical": "C#CCOC(=O)[CH]C(F)(F)F", "anion": "C#CCOC(=O)[CH-]C(F)(F)F", "electron_affinity_kj_per_mol": 279.3}
{"radical": "[C]#CCOC(=O)CC(C)(C)C", "anion": "[C-]#CCOC(=O)CC(C)(C)C", "electron_affinity_kj_per_mol": 322.6}
{"radical": "[C]#CCOC(=O)CC(=O)OC", "anion": "[C-]#CCOC(=O)CC(=O)OC", "electron_affinity_kj_per_mol": 337.5}
{"radical": "[C]#CCOC(=O)CBr", "anion": "[C-]#CCOC(=O)CBr", "electron_affinity_kj_per_mol": 342.0}
{"radical": "[C]#CCOC(=O)CC(F)(F)F", "anion": "[C-]#CCOC(=O)CC(F)(F)F", "electron_affinity_kj_per_mol": 346.9}